**Enthalpies of isomers, calculated (isolated molecules, 298.15 K)**

**C10H18O2 (±0.9 kJ/mol)**

isomer	enthalpy above the lowest of these (kJ/mol)
CC[C@H]1C(=O)OC[C@@H]1C(C)(C)C	0.0
CC[C@H]1C(=O)OC[C@H]1C(C)(C)C	16.8

**C6H10F3NO2S (±2 kJ/mol)**

isomer	enthalpy above the lowest of these (kJ/mol)
CN(/C=C/OC(F)(F)F)C[S@](C)=O	168.3
CN(/C=C/[S@](C)=O)COC(F)(F)F	134.9
CN(CC(F)(F)F)C(=O)C[S@](C)=O	32.2
CSCN(C)C(=O)COC(F)(F)F	0.0

**C8H12OS (±0.8 kJ/mol)**

isomer	enthalpy above the lowest of these (kJ/mol)
C=CC/C=C/S[C@H](O)C=C	1.2
C=CC/C=C\S[C@H](O)C=C	0.0

**C9H21N3 (±2 kJ/mol)**

isomer	enthalpy above the lowest of these (kJ/mol)
CN[C@H]1CC[C@H](CN)[C@H]1N(C)C	27.4
CN(C)C1CCN(N(C)C)CC1	130.2
CC(C)N1CCN(N(C)C)CC1	140.8
CN(C)[C@H]1CCC[C@@H](N(C)C)N1	29.6
CC(C)(C)N1CCN(CN)CC1	0.0

**C6H11NO2 (±1.7 kJ/mol)**

isomer	enthalpy above the lowest of these (kJ/mol)
C#CCOCOCCN	263.5
C=CCNC(=O)OCC	0.0
C#CCCOCOCN	234.0

**C9H11N5O4 (±1.2 kJ/mol)**

isomer	enthalpy above the lowest of these (kJ/mol)
NCON[C@H]1Cc2c1cc([N+](=O)[O-])nc2/C=N\O	7.1
NCON[C@H]1Cc2c1cc([N+](=O)[O-])nc2/C=N/O	0.0